Conformers, computed (isolated molecules, atoms numbered as in the SMILES, hydrogens last, machine-learned potential, ±0.4 kJ/mol)

CNCN(C(=O)[C@H](CCO)/N=C\c1ncn[nH]1)c1nnsc1F:

conformer	shape	ΔE (kJ/mol)
1	C1-N2-C3-N4 172°; N2-C3-N4-C5 -66°; C3-N4-C5-O6 155°; N4-C5-C7-C8 -70°; C5-C7-C8-C9 -53°; hydrogen bond N17-H···N2 1.85 Å	0.0
2	C1-N2-C3-N4 -59°; N2-C3-N4-C5 134°; C3-N4-C5-O6 178°; N4-C5-C7-C8 67°; C5-C7-C8-C9 149°; hydrogen bond N17-H···O6 1.86 Å	3.3
3	C1-N2-C3-N4 179°; N2-C3-N4-C5 -104°; C3-N4-C5-O6 -176°; N4-C5-C7-C8 66°; C5-C7-C8-C9 70°; hydrogen bond N17-H···O6 1.87 Å	6.7
4	C1-N2-C3-N4 179°; N2-C3-N4-C5 90°; C3-N4-C5-O6 -1°; N4-C5-C7-C8 -146°; C5-C7-C8-C9 74°	8.2
5	C1-N2-C3-N4 58°; N2-C3-N4-C5 81°; C3-N4-C5-O6 171°; N4-C5-C7-C8 -161°; C5-C7-C8-C9 -67°; hydrogen bond O10-H···O6 1.89 Å; hydrogen bond N17-H···N2 1.97 Å	18.9

NCN(N)[C@H]1CCCC[C@H]1C(F)(F)F:

conformer	shape	ΔE (kJ/mol)
1	H15-N1-C2-N3 -62°; N1-C2-N3-N4 -66°; C2-N3-N4-H19 157°; C2-N3-C5-C6 171°; C9-C10-C11-F12 76°; N3 on C5 equatorial; C11 on C10 axial	0.0
2	H15-N1-C2-N3 -56°; N1-C2-N3-N4 -69°; C2-N3-N4-H19 82°; C2-N3-C5-C6 171°; C9-C10-C11-F12 -44°; N3 on C5 equatorial; C11 on C10 axial	4.4
3	H15-N1-C2-N3 164°; N1-C2-N3-N4 66°; C2-N3-N4-H19 -94°; C2-N3-C5-C6 95°; C9-C10-C11-F12 -166°; N3 on C5 equatorial; C11 on C10 axial	4.5
4	H15-N1-C2-N3 -60°; N1-C2-N3-N4 61°; C2-N3-N4-H19 -91°; C2-N3-C5-C6 175°; C9-C10-C11-F12 -164°; N3 on C5 equatorial; C11 on C10 axial	5.0
5	H15-N1-C2-N3 68°; N1-C2-N3-N4 -70°; C2-N3-N4-H19 -29°; C2-N3-C5-C6 73°; C9-C10-C11-F12 177°	13.0

CN(C)[C@H](OC(=O)c1nnno1)C(F)(F)F:

conformer	shape	ΔE (kJ/mol)
1	C1-N2-C4-O5 -76°; N2-C4-O5-C6 109°; C4-O5-C6-O7 4°; O5-C6-C8-N9 11°; N2-C4-C13-F14 -52°	0.0
2	C1-N2-C4-O5 -76°; N2-C4-O5-C6 105°; C4-O5-C6-O7 1°; O5-C6-C8-N9 -176°; N2-C4-C13-F14 -170°	2.1
3	C1-N2-C4-O5 -153°; N2-C4-O5-C6 84°; C4-O5-C6-O7 8°; O5-C6-C8-N9 11°; N2-C4-C13-F14 -53°	4.6

NC(=O)COC(=O)[C@H]1CNCC1(N)N:

conformer	shape	ΔE (kJ/mol)
1	H15-N1-C2-O3 -4°; N1-C2-C4-O5 10°; C2-C4-O5-C6 -97°; C4-O5-C6-O7 -1°; O5-C6-C8-C9 140°; hydrogen bond N1-H···N14 2.14 Å	0.0
2	H15-N1-C2-O3 2°; N1-C2-C4-O5 -3°; C2-C4-O5-C6 -85°; C4-O5-C6-O7 -6°; O5-C6-C8-C9 149°; hydrogen bond N1-H···N14 2.12 Å	3.4
3	H15-N1-C2-O3 13°; N1-C2-C4-O5 92°; C2-C4-O5-C6 -82°; C4-O5-C6-O7 -5°; O5-C6-C8-C9 160°; hydrogen bond N1-H···O7 2.15 Å	18.9
4	H15-N1-C2-O3 -8°; N1-C2-C4-O5 -160°; C2-C4-O5-C6 70°; C4-O5-C6-O7 4°; O5-C6-C8-C9 -31°; hydrogen bond N14-H···O3 2.14 Å	19.5

CP(C)[C@H](N1NC[C@]2(/C=N/O)CCN[C@H]12)n1ccnn1:

conformer	shape	ΔE (kJ/mol)
1	C1-P2-C4-N5 -52°; P2-C4-N5-N6 165°; C7-C8-C9-N10 -125°; C9-N10-O11-H32 179°; P2-C4-N16-C17 -126°	0.0
2	C1-P2-C4-N5 -174°; P2-C4-N5-N6 174°; C7-C8-C9-N10 -3°; C9-N10-O11-H32 -169°; P2-C4-N16-C17 -136°	0.8
3	C1-P2-C4-N5 -53°; P2-C4-N5-N6 159°; C7-C8-C9-N10 6°; C9-N10-O11-H32 -168°; P2-C4-N16-C17 -128°	6.0
4	C1-P2-C4-N5 -169°; P2-C4-N5-N6 -56°; C7-C8-C9-N10 -125°; C9-N10-O11-H32 -180°; P2-C4-N16-C17 -96°; hydrogen bond N14-H···N20 2.24 Å	8.8

CP(C)[C@H](N1NC[C@@]2(/C=N/O)CCN[C@H]12)n1ccnn1:

conformer	shape	ΔE (kJ/mol)
1	C1-P2-C4-N5 -73°; P2-C4-N5-N6 172°; C7-C8-C9-N10 17°; C9-N10-O11-H32 -179°; P2-C4-N16-C17 -157°	0.0
2	C1-P2-C4-N5 66°; P2-C4-N5-N6 60°; C7-C8-C9-N10 17°; C9-N10-O11-H32 -180°; P2-C4-N16-C17 74°	15.2
3	C1-P2-C4-N5 -87°; P2-C4-N5-N6 70°; C7-C8-C9-N10 17°; C9-N10-O11-H32 -179°; P2-C4-N16-C17 54°	19.5
4	C1-P2-C4-N5 -171°; P2-C4-N5-N6 176°; C7-C8-C9-N10 120°; C9-N10-O11-H32 -179°; P2-C4-N16-C17 -134°	19.5
5	C1-P2-C4-N5 175°; P2-C4-N5-N6 62°; C7-C8-C9-N10 154°; C9-N10-O11-H32 179°; P2-C4-N16-C17 73°	25.3